**Bond strengths of CC=CCC=[N+]=[N-], calculated (gas phase, 298.15 K, from a machine-learned potential, ±0.4 kcal/mol)**

bond: radicals formed, bond dissociation enthalpy (kcal/mol)
C-C: [CH2]C=CC + [CH]=[N+]=[N-], 71.2
C-H: CC=C[CH]C=[N+]=[N-] + [H], 78.0
C-C: [CH]=CC + [CH2]C=[N+]=[N-], 82.7
C-H: [CH2]C=CCC=[N+]=[N-] + [H], 87.6
C-H: CC=CC[C]=[N+]=[N-] + [H], 95.8
C-C: [CH3] + [CH]=CCC=[N+]=[N-], 102.0
C-H: C[C]=CCC=[N+]=[N-] + [H], 108.4
C-H: CC=[C]CC=[N+]=[N-] + [H], 108.9